Relaxed molecules, calculated positions (Å). Atoms in no particular order

atom x y z
H1 -1.602 2.029 1.696
C2 0.704 2.524 -2.701
H3 0.654 -0.029 -0.147
C4 1.032 2.574 -0.350
C5 0.490 -0.899 -0.785
C6 0.041 -2.395 1.786
H7 -0.587 -3.074 2.365
H8 -0.377 2.509 -2.564
C9 -0.574 2.069 1.364
H10 0.135 -1.462 2.343
S11 -0.194 -0.375 -2.367
C12 2.063 2.202 0.503
H13 -1.167 -3.478 -1.889
O14 1.387 3.052 -1.587
H15 2.577 1.473 2.450
H16 -3.042 -1.896 0.845
H17 -2.282 -0.305 0.733
C18 -0.818 -3.671 -0.875
C19 0.451 1.689 2.223
H20 0.225 1.348 3.223
H21 1.033 -2.843 1.711
H22 0.150 -4.168 -0.945
C23 1.771 1.763 1.789
C24 -0.292 2.516 0.077
H25 -2.823 -1.128 -0.728
H26 -1.517 -4.363 -0.405
C27 -2.366 -1.279 0.250
H28 0.966 3.171 -3.535
H29 3.081 2.258 0.143
H30 1.447 -1.393 -0.956
S31 1.215 0.850 -3.190
H32 -1.095 2.820 -0.578
Si33 -0.689 -2.083 0.097

SMILES: C[Si](C)(C)CSSCOc1ccccc1

---

atom x y z
C1 3.085 0.214 0.999
H2 -0.547 -0.008 -2.456
C3 0.939 0.185 0.111
O4 1.750 0.403 1.223
C5 -3.730 -0.875 -0.584
H6 3.860 1.604 2.388
C7 -1.536 0.078 -0.549
H8 -2.458 -1.162 -3.550
C9 -0.414 0.722 0.173
N10 -3.645 -1.208 -1.874
C11 3.875 0.528 2.228
H12 -0.668 1.296 1.056
H13 1.187 -0.702 -0.453
C14 -2.510 -0.892 -2.504
O15 0.621 1.323 -0.637
O16 3.523 -0.144 -0.058
H17 3.426 0.055 3.097
H18 4.897 0.194 2.092
C19 -1.436 -0.255 -1.895
C20 -2.716 -0.236 0.117
H21 -2.847 0.011 1.162
H22 -4.657 -1.132 -0.088

SMILES: CC(=O)O[C@@H]1O[C@H]1c1ccncc1